Vibrations (calculated, isolated molecules, harmonic):

**O/N=C\[C@@H]1CCNO1, C4H8N2O2**

Frequencies (harmonic, cm-1): 54, 73, 169, 263, 309, 383, 431, 555, 632, 676, 752, 840, 866, 904, 913, 938, 981, 1007, 1030, 1071, 1136, 1159, 1232, 1271, 1292, 1308, 1318, 1353, 1360, 1396, 1471, 1499, 1516, 1716, 3016, 3078, 3089, 3126, 3146, 3199, 3402, 3846
Zero-point energy: 346 kJ/mol
Entropy at 298.15 K (vibrations below 60 cm^-1 counted as 60): 364.6 J/(mol K)
Rotational constants (GHz): 5.008, 1.322, 1.147

**O/N=C/[C@@H]1CCO[C@H](OC(F)(F)F)N1, C6H9F3N2O3**

Frequencies (harmonic, cm-1): 23, 51, 59, 100, 134, 156, 210, 245, 280, 319, 329, 359, 418, 428, 468, 494, 519, 536, 599, 631, 669, 703, 743, 819, 877, 903, 936, 949, 972, 986, 1030, 1066, 1111, 1147, 1150, 1177, 1188, 1206, 1245, 1278, 1280, 1287, 1319, 1334, 1338, 1384, 1402, 1409, 1427, 1450, 1480, 1504, 1514, 1705, 2993, 2997, 3027, 3062, 3115, 3132, 3133, 3489, 3842
Zero-point energy: 449 kJ/mol
Entropy at 298.15 K (vibrations below 60 cm^-1 counted as 60): 474.3 J/(mol K)
Rotational constants (GHz): 1.629, 0.297, 0.268

**O/N=C/[C@@H]1CCOC1, C5H9NO2**

Frequencies (harmonic, cm-1): 19, 84, 189, 228, 284, 364, 394, 443, 519, 632, 724, 883, 892, 942, 955, 962, 974, 997, 1036, 1118, 1129, 1181, 1223, 1241, 1275, 1289, 1297, 1314, 1345, 1366, 1398, 1449, 1497, 1516, 1529, 1704, 2996, 3013, 3065, 3096, 3107, 3116, 3126, 3133, 3848
Zero-point energy: 376 kJ/mol
Entropy at 298.15 K (vibrations below 60 cm^-1 counted as 60): 368.4 J/(mol K)
Rotational constants (GHz): 5.835, 1.023, 0.950

**O/N=C\[C@@H]1CCOC1, C5H9NO2**

Frequencies (harmonic, cm-1): 31, 56, 179, 230, 287, 379, 425, 557, 675, 679, 762, 826, 882, 902, 931, 952, 967, 990, 1003, 1100, 1136, 1166, 1221, 1238, 1248, 1289, 1313, 1321, 1344, 1359, 1395, 1400, 1505, 1516, 1533, 1706, 3000, 3015, 3083, 3099, 3115, 3120, 3140, 3172, 3846
Zero-point energy: 377 kJ/mol
Entropy at 298.15 K (vibrations below 60 cm^-1 counted as 60): 367.3 J/(mol K)
Rotational constants (GHz): 4.666, 1.336, 1.196

**O/N=C/[C@@H]1CCO[C@H]2O[C@]21Cl, C6H8ClNO3**

Frequencies (harmonic, cm-1): 72, 78, 154, 176, 227, 275, 297, 329, 348, 407, 431, 436, 479, 532, 614, 696, 753, 794, 859, 892, 942, 960, 989, 1006, 1033, 1078, 1092, 1132, 1171, 1202, 1243, 1274, 1294, 1337, 1343, 1362, 1387, 1411, 1444, 1476, 1482, 1526, 1701, 3030, 3067, 3083, 3134, 3140, 3143, 3195, 3843
Zero-point energy: 379 kJ/mol
Entropy at 298.15 K (vibrations below 60 cm^-1 counted as 60): 413.9 J/(mol K)
Rotational constants (GHz): 1.252, 0.839, 0.580

**O/N=C\[C@@H]1CCO[C@@H]2O[C@@]21Cl, C6H8ClNO3**

Frequencies (harmonic, cm-1): 54, 76, 149, 180, 211, 241, 312, 322, 377, 404, 431, 498, 553, 571, 638, 669, 763, 786, 862, 894, 909, 934, 980, 1021, 1028, 1056, 1115, 1144, 1170, 1216, 1238, 1275, 1303, 1326, 1337, 1365, 1381, 1403, 1407, 1479, 1486, 1520, 1710, 3026, 3070, 3078, 3127, 3134, 3187, 3195, 3844
Zero-point energy: 380 kJ/mol
Entropy at 298.15 K (vibrations below 60 cm^-1 counted as 60): 414.7 J/(mol K)
Rotational constants (GHz): 1.263, 0.853, 0.585